Vibrations (calculated, isolated molecules, harmonic)

C/C(=C/C[C@@H]1[C@H](C#N)[C@@H]1C(N)=O)c1cccc(S)c1, C15H16N2OS

Frequencies (harmonic, cm-1): 26, 46, 62, 82, 96, 113, 123, 132, 149, 174, 190, 201, 246, 271, 283, 294, 312, 363, 380, 394, 414, 425, 430, 446, 476, 524, 532, 580, 608, 621, 650, 670, 686, 717, 774, 784, 795, 800, 816, 836, 884, 912, 923, 930, 976, 989, 990, 996, 1015, 1042, 1062, 1066, 1093, 1104, 1109, 1127, 1132, 1145, 1159, 1187, 1221, 1246, 1282, 1296, 1319, 1344, 1357, 1384, 1396, 1414, 1434, 1448, 1453, 1484, 1486, 1497, 1515, 1615, 1638, 1648, 1717, 1728, 2285, 2644, 3018, 3029, 3093, 3102, 3123, 3129, 3162, 3178, 3186, 3189, 3193, 3198, 3202, 3545, 3686
Zero-point energy: 731.2 kJ/mol
Entropy at 298.15 K (vibrations below 60 cm^-1 counted as 60): 576.6 J/(mol K)
Rotational constants (GHz): 0.429, 0.292, 0.227

C/C(=C/CNCCCc1nnc[nH]1)c1nnc[nH]1, C11H17N7

Frequencies (harmonic, cm-1): 22, 26, 42, 62, 83, 108, 120, 159, 182, 187, 217, 246, 266, 276, 284, 299, 333, 408, 462, 513, 523, 534, 579, 634, 659, 673, 676, 704, 747, 818, 836, 842, 849, 880, 899, 922, 934, 963, 966, 981, 1021, 1033, 1035, 1045, 1057, 1065, 1072, 1082, 1104, 1112, 1122, 1159, 1162, 1192, 1200, 1228, 1246, 1256, 1281, 1312, 1331, 1335, 1362, 1392, 1406, 1417, 1419, 1430, 1445, 1450, 1480, 1485, 1489, 1496, 1503, 1510, 1519, 1529, 1537, 1571, 1584, 1695, 2981, 2999, 3025, 3026, 3035, 3048, 3059, 3074, 3109, 3111, 3118, 3141, 3165, 3256, 3278, 3493, 3658
Zero-point energy: 769.6 kJ/mol
Entropy at 298.15 K (vibrations below 60 cm^-1 counted as 60): 546.3 J/(mol K)
Rotational constants (GHz): 0.561, 0.351, 0.311